# Bonds broken and formed, computed (gas phase, 298.15 K, bond dissociation enthalpies in kJ/mol, ±2 kJ/mol)

CC(=O)OC1C=C1 + ClCl -> Cl + CC(=O)OC1(Cl)C=C1
Broken: H-C in CC(=O)OC1C=C1 433.5, Cl-Cl in ClCl 242.0
Formed: H-Cl in Cl 431.1, C-Cl in CC(=O)OC1(Cl)C=C1 368.6
ΔH = 675.5 - 799.7 = -124.2 kJ/mol